## Isomers (computed, isolated molecules, 298.15 K)

### C16H23N3S (±0.3 kcal/mol)

| isomer | ΔH relative to the lowest isomer listed (kcal/mol) |
| --- | --- |
| c1cc(CN[C@@]23CN[C@H]4CC[C@@H]4[C@@H]2CCSC3)ccn1 | 5.8 |
| c1cc(CN[C@@]23CN[C@H]4CC[C@@H]4[C@H]2CCSC3)ccn1 | 5.2 |
| c1cc(CN[C@@]23CN[C@@H]4CC[C@@H]4[C@@H]2CCSC3)ccn1 | 0.1 |
| c1cc(CN[C@@]23CN[C@@H]4CC[C@@H]4[C@H]2CCSC3)ccn1 | 0.0 |

### C7H9N3O (±0.2 kcal/mol)

| isomer | ΔH relative to the lowest isomer listed (kcal/mol) |
| --- | --- |
| C1C[C@@H]2Oc3nn[nH]c3[C@H]2C1 | 15.6 |
| C1C[C@@H]2Oc3nn[nH]c3[C@@H]2C1 | 0.0 |

### C6H10O3S2 (±0.2 kcal/mol)

| isomer | ΔH relative to the lowest isomer listed (kcal/mol) |
| --- | --- |
| C=C[C@@H](OC(=O)CS)[S@@](C)=O | 1.5 |
| C=C[C@@H](OC(=O)CS)[S@](C)=O | 0.0 |

### C6H13OP (±0.18 kcal/mol)

| isomer | ΔH relative to the lowest isomer listed (kcal/mol) |
| --- | --- |
| CP(C)/C=C\CCO | 0.9 |
| CP(C)/C=C/CCO | 0.0 |

### C9H9N3O2S (±0.2 kcal/mol)

| isomer | ΔH relative to the lowest isomer listed (kcal/mol) |
| --- | --- |
| OC#C[C@@H]1c2[nH]cnc2CS[C@H]1/C=N\O | 0.9 |
| OC#C[C@@H]1c2[nH]cnc2CS[C@@H]1/C=N\O | 0.2 |
| OC#C[C@@H]1c2[nH]cnc2CS[C@H]1/C=N/O | 0.2 |
| OC#C[C@@H]1c2[nH]cnc2CS[C@@H]1/C=N/O | 0.0 |

### C6H12N2S (±0.4 kcal/mol)

| isomer | ΔH relative to the lowest isomer listed (kcal/mol) |
| --- | --- |
| CSCCCCC=[N+]=[N-] | 37.5 |
| C=CN1CCN(S)CC1 | 27.2 |
| CCNC(=S)NC1CC1 | 10.4 |
| C=CCNC(=S)NCC | 5.6 |
| C1C[C@@H]2CSCN[C@H]2N1 | 3.3 |
| C1C[C@@H]2SCN[C@@H]2CN1 | 1.5 |
| C1NC[C@@H]2CSC[C@@H]2N1 | 1.0 |
| C=C(C)NC(=S)NCC | 0.0 |

### C3H6BBrO3 (±0.18 kcal/mol)

| isomer | ΔH relative to the lowest isomer listed (kcal/mol) |
| --- | --- |
| OB(O)/C=C/OCBr | 0.4 |
| OB(O)/C=C\OCBr | 0.0 |

### C9H10O2 (±0.2 kcal/mol)

| isomer | ΔH relative to the lowest isomer listed (kcal/mol) |
| --- | --- |
| CC#C/C=C\C(=O)C[C@@H]1CO1 | 0.7 |
| CC#C/C=C/C(=O)C[C@@H]1CO1 | 0.0 |